## Geometry, calculated (gas phase, Å, at the energy minimum)

25
C8H15OP
H 0.267 1.419 -3.582
C 1.228 0.328 1.154
C -1.516 -0.328 1.481
H 1.994 -1.176 -0.215
H 0.199 -2.549 0.978
C -0.370 1.808 -2.802
H -0.412 1.794 -0.595
O 2.543 0.336 1.712
H 1.477 -2.491 2.213
C -0.274 1.147 -1.449
H 0.852 1.351 1.053
C -1.494 0.945 -2.320
P 0.079 -0.519 2.364
H -2.411 1.424 -2.014
C 1.325 -0.326 -0.178
C 0.427 -2.284 2.010
H 0.822 -0.574 -2.180
H -0.522 2.876 -2.827
H -0.175 -2.900 2.678
H -1.837 0.713 1.510
H -1.445 -0.654 0.442
H -2.270 -0.925 1.992
H 2.465 0.591 2.636
H -1.614 -0.028 -2.773
C 0.662 0.022 -1.287
SMILES: CP(C)[C@@H](O)/C=C\C1CC1

18
C5H9NO3
H -0.726 -1.242 -0.184
H 2.000 -2.544 -1.974
C -0.546 -0.716 -1.126
C -0.002 0.660 -0.825
C -0.399 0.960 1.448
H 1.960 -1.294 -0.706
O 0.307 -1.439 -1.967
N 0.918 1.277 -1.408
H -0.929 2.807 2.341
H -0.979 1.404 3.437
O -0.714 1.323 0.175
H -2.255 1.660 2.216
O 0.416 0.116 1.702
H 1.283 0.677 -2.148
C -1.194 1.756 2.435
H 0.987 -2.768 -0.530
C 1.373 -2.040 -1.246
H -1.501 -0.597 -1.640
SMILES: COCC(=N)OC(C)=O